**Enthalpies of homolysis (computed, isolated molecules, 298.15 K, some bonds left out, ±1.9 kJ/mol)**

O=C(O)CNCS:

| bond | radicals formed | enthalpy of homolysis (kJ/mol) |
| --- | --- | --- |
| C-O | O=[C]CNCS + [OH] | 459 |
| N-H | O=C(O)C[N]CS + [H] | 405 |
| C-H | O=C(O)CN[CH]S + [H] | 382 |
| S-H | O=C(O)CNC[S] + [H] | 365 |
| C-C | O=[C]O + [CH2]NCS | 355 |
| C-H | O=C(O)[CH]NCS + [H] | 338 |
| C-N | [CH2]C(=O)O + [NH]CS | 333 |
| C-N | [NH]CC(=O)O + [CH2]S | 328 |
| C-S | [CH2]NCC(=O)O + [SH] | 288 |

O=CCNCC(F)(F)F:

| bond | radicals formed | enthalpy of homolysis (kJ/mol) |
| --- | --- | --- |
| C-F | O=CCNC[C](F)F + [F] | 533 |
| N-H | O=CC[N]CC(F)(F)F + [H] | 406 |
| C-C | [CH2]NCC=O + F[C](F)F | 384 |
| C-H | O=CCN[CH]C(F)(F)F + [H] | 383 |
| C-H | O=[C]CNCC(F)(F)F + [H] | 372 |
| C-N | [NH]CC=O + [CH2]C(F)(F)F | 353 |
| C-N | [CH2]C=O + [NH]CC(F)(F)F | 321 |
| C-C | [CH]=O + [CH2]NCC(F)(F)F | 318 |
| C-H | O=C[CH]NCC(F)(F)F + [H] | 314 |

O=CCNCC1CC1:

| bond | radicals formed | enthalpy of homolysis (kJ/mol) |
| --- | --- | --- |
| C-H | O=CCNCC1[CH]C1 + [H] | 458 |
| C-H | O=CCNC[C]1CC1 + [H] | 450 |
| N-H | O=CC[N]CC1CC1 + [H] | 403 |
| C-C | [CH2]NCC=O + [CH]1CC1 | 383 |
| C-H | O=CCN[CH]C1CC1 + [H] | 382 |
| C-H | O=[C]CNCC1CC1 + [H] | 369 |
| C-N | [NH]CC=O + [CH2]C1CC1 | 338 |
| C-N | [CH2]C=O + [NH]CC1CC1 | 318 |
| C-C | [CH]=O + [CH2]NCC1CC1 | 318 |
| C-H | O=C[CH]NCC1CC1 + [H] | 308 |

O=CCNCCl:

| bond | radicals formed | enthalpy of homolysis (kJ/mol) |
| --- | --- | --- |
| N-H | O=CC[N]CCl + [H] | 421 |
| C-H | O=CCN[CH]Cl + [H] | 409 |
| C-H | O=[C]CNCCl + [H] | 380 |
| C-N | [NH]CC=O + [CH2]Cl | 362 |
| C-Cl | [CH2]NCC=O + [Cl] | 341 |
| C-N | [CH2]C=O + [NH]CCl | 334 |
| C-H | O=C[CH]NCCl + [H] | 327 |
| C-C | [CH]=O + [CH2]NCCl | 325 |